## Computed conformers (gas phase, atoms numbered as in the SMILES, hydrogens last, from a machine-learned potential, ±0.1 kcal/mol)

### O=C(NCN[C@H]1CCCN1CCO)[C@H]1CCC[C@H]2CCC[C@@H]2C1

conformer: shape, ΔE (kcal/mol)
1: O1-C2-N3-C4 -5°; C2-N3-C4-N5 -121°; N3-C4-N5-C6 99°; C4-N5-C6-C7 -60°; C9-N10-C11-C12 75°; hydrogen bond O13-H···N10 2.29 Å, 0.00
2: O1-C2-N3-C4 23°; C2-N3-C4-N5 87°; N3-C4-N5-C6 89°; C4-N5-C6-C7 -172°; C9-N10-C11-C12 86°; hydrogen bond N3-H···N10 2.25 Å, 1.58
3: O1-C2-N3-C4 -6°; C2-N3-C4-N5 -64°; N3-C4-N5-C6 -54°; C4-N5-C6-C7 -177°; C9-N10-C11-C12 -73°, 1.71
4: O1-C2-N3-C4 -2°; C2-N3-C4-N5 -69°; N3-C4-N5-C6 -60°; C4-N5-C6-C7 84°; C9-N10-C11-C12 74°, 2.89

### O=P(O)(O)OC[C@H](O)c1ccc(Cl)cc1

1: O1-P2-O3-H16 18°; O1-P2-O4-H17 -81°; O1-P2-O5-C6 38°; P2-O5-C6-C7 98°; O5-C6-C7-O8 -63°; hydrogen bond O4-H···O8 1.86 Å, 0.00
2: O1-P2-O3-H16 21°; O1-P2-O4-H17 49°; O1-P2-O5-C6 44°; P2-O5-C6-C7 -79°; O5-C6-C7-O8 85°; hydrogen bond O8-H···O1 1.81 Å, 0.37
3: O1-P2-O3-H16 -173°; O1-P2-O4-H17 45°; O1-P2-O5-C6 -80°; P2-O5-C6-C7 57°; O5-C6-C7-O8 -67°; hydrogen bond O4-H···O8 2.27 Å; hydrogen bond O8-H···O1 1.92 Å, 0.39
4: O1-P2-O3-H16 61°; O1-P2-O4-H17 160°; O1-P2-O5-C6 -24°; P2-O5-C6-C7 -74°; O5-C6-C7-O8 57°; hydrogen bond O3-H···O8 2.08 Å; hydrogen bond O8-H···O1 2.19 Å, 0.79
5: O1-P2-O3-H16 -57°; O1-P2-O4-H17 -39°; O1-P2-O5-C6 16°; P2-O5-C6-C7 108°; O5-C6-C7-O8 63°, 1.43

### c1nnn(CS[C@H]2CCCOCC2)n1

1: N3-N4-C5-S6 -92°; N4-C5-S6-C7 73°; C5-S6-C7-C8 72°, 0.00
2: N3-N4-C5-S6 94°; N4-C5-S6-C7 -67°; C5-S6-C7-C8 179°, 0.10
3: N3-N4-C5-S6 -108°; N4-C5-S6-C7 58°; C5-S6-C7-C8 -79°, 0.14
4: N3-N4-C5-S6 -97°; N4-C5-S6-C7 -71°; C5-S6-C7-C8 -178°, 0.18
5: N3-N4-C5-S6 -78°; N4-C5-S6-C7 -67°; C5-S6-C7-C8 -47°, 0.94